Molecules in contact, calculated (isolated molecules, best geometry found, against the relaxed molecules far apart, ±0.4 kJ/mol):

pair: binding energy (kJ/mol) | closest contact
NC[C@@H](N)O with fluorobenzene, Fc1ccccc1: 4.8 | H···C 2.65 Å
CBC1CCC1 with benzonitrile, N#Cc1ccccc1: 21.4 | H···H 2.34 Å
chloromethane, CCl with dimethyl sulfone, CS(C)(=O)=O: 23.1 | H···O 2.28 Å
N/N=C/C(F)F with hydrogen chloride, Cl: 25.1 | N···H 1.87 Å

25
NC[C@@H](N)O and Fc1ccccc1, binding energy 4.8 kJ/mol
N -0.77 3.67 -0.74
C 0.42 2.84 -0.79
C 0.14 1.53 -0.07
N 1.31 0.68 -0.10
O -0.21 1.77 1.28
H -1.03 3.80 0.23
H -0.58 4.59 -1.12
H 0.65 2.62 -1.84
H 1.31 3.28 -0.33
H -0.76 1.08 -0.51
H 1.06 -0.27 0.14
H 1.73 0.67 -1.02
H 0.63 1.86 1.74
F 1.34 -3.82 -1.24
C 0.50 -3.08 -0.49
C 0.79 -2.91 0.85
C -0.08 -2.15 1.62
C -1.21 -1.57 1.05
C -1.47 -1.76 -0.30
C -0.61 -2.52 -1.09
H 1.68 -3.37 1.27
H 0.13 -1.99 2.67
H -1.86 -0.96 1.65
H -2.34 -1.31 -0.75
H -0.79 -2.69 -2.14

16
CCl and CS(C)(=O)=O, binding energy 23.1 kJ/mol
C -2.25 -1.57 -0.84
Cl -1.33 -2.16 0.58
H -2.17 -2.32 -1.62
H -3.28 -1.44 -0.54
H -1.81 -0.63 -1.16
C 1.82 -0.18 -0.36
S 0.83 1.26 -0.21
C 0.28 1.21 1.47
O 1.67 2.41 -0.38
O -0.33 1.10 -1.05
H 2.67 -0.10 0.31
H 2.17 -0.19 -1.40
H 1.22 -1.06 -0.16
H -0.30 0.31 1.63
H -0.34 2.10 1.60
H 1.15 1.26 2.12